Calculated reaction enthalpies from bond strengths (gas phase, 298.15 K, bond dissociation enthalpies in kJ/mol, from a machine-learned potential, ±2 kJ/mol)

CSCSC + Br -> CSCBr + CS; broken C-S in CSCSC 278, Br-H in Br 365; formed C-Br in CSCBr 262, S-H in CS 360; ΔH 643 - 622 = 21 kJ/mol

CSCSCC(F)(F)F + [H][H] -> F + CSCSCC(F)F; broken F-C in CSCSCC(F)(F)F 527, H-H in [H][H] 435; formed F-H in F 570, C-H in CSCSCC(F)F 418; ΔH 962 - 988 = -26 kJ/mol

CSCSCCO + S -> CS + OCCSCS; broken C-S in CSCSCCO 307, S-H in S 380; formed C-S in CS 311, S-H in OCCSCS 358; ΔH 687 - 669 = 18 kJ/mol

CSCSCN(C)C + Br -> CSCSCBr + CNC; broken C-N in CSCSCN(C)C 312, Br-H in Br 365; formed C-Br in CSCSCBr 267, N-H in CNC 393; ΔH 677 - 660 = 17 kJ/mol